Computed conformers (gas phase, atoms numbered as in the SMILES, hydrogens last, machine-learned potential, ±0.4 kJ/mol)

N#Cc1ccc(CC(=O)OC(=O)C[C@H]2CO2)cc1:

| conformer | shape | ΔE (kJ/mol) |
| --- | --- | --- |
| 1 | C5-C6-C7-C8 121°; C6-C7-C8-O9 133°; C7-C8-O10-C11 -45°; C8-O10-C11-O12 -13°; O10-C11-C13-C14 -64° | 0.00 |
| 2 | C5-C6-C7-C8 -88°; C6-C7-C8-O9 -9°; C7-C8-O10-C11 -162°; C8-O10-C11-O12 -137°; O10-C11-C13-C14 51° | 0.20 |
| 3 | C5-C6-C7-C8 123°; C6-C7-C8-O9 136°; C7-C8-O10-C11 -46°; C8-O10-C11-O12 -10°; O10-C11-C13-C14 -120° | 3.04 |
| 4 | C5-C6-C7-C8 -117°; C6-C7-C8-O9 -135°; C7-C8-O10-C11 45°; C8-O10-C11-O12 18°; O10-C11-C13-C14 -177° | 4.53 |
| 5 | C5-C6-C7-C8 79°; C6-C7-C8-O9 -104°; C7-C8-O10-C11 -170°; C8-O10-C11-O12 -120°; O10-C11-C13-C14 -152° | 7.23 |

N#Cc1ccc(CC(=O)OC(=O)CF)cc1:

| conformer | shape | ΔE (kJ/mol) |
| --- | --- | --- |
| 1 | C5-C6-C7-C8 -101°; C6-C7-C8-O9 -105°; C7-C8-O10-C11 -164°; C8-O10-C11-O12 -132°; O10-C11-C13-F14 16° | 0.00 |
| 2 | C5-C6-C7-C8 -64°; C6-C7-C8-O9 129°; C7-C8-O10-C11 -42°; C8-O10-C11-O12 -18°; O10-C11-C13-F14 177° | 0.78 |
| 3 | C5-C6-C7-C8 -83°; C6-C7-C8-O9 5°; C7-C8-O10-C11 -165°; C8-O10-C11-O12 -133°; O10-C11-C13-F14 18° | 1.01 |
| 4 | C5-C6-C7-C8 76°; C6-C7-C8-O9 -98°; C7-C8-O10-C11 169°; C8-O10-C11-O12 131°; O10-C11-C13-F14 -17° | 2.54 |

N#Cc1ccc(CC(=O)OC(=O)CO)cc1:

| conformer | shape | ΔE (kJ/mol) |
| --- | --- | --- |
| 1 | C5-C6-C7-C8 -65°; C6-C7-C8-O9 132°; C7-C8-O10-C11 -47°; C8-O10-C11-O12 -15°; O10-C11-C13-O14 177°; hydrogen bond O14-H···O12 2.12 Å | 0.00 |
| 2 | C5-C6-C7-C8 -87°; C6-C7-C8-O9 -103°; C7-C8-O10-C11 -172°; C8-O10-C11-O12 -177°; O10-C11-C13-O14 175°; hydrogen bond O14-H···O12 2.05 Å | 3.42 |
| 3 | C5-C6-C7-C8 -90°; C6-C7-C8-O9 -106°; C7-C8-O10-C11 -168°; C8-O10-C11-O12 -170°; O10-C11-C13-O14 167°; hydrogen bond O14-H···O12 2.08 Å | 3.44 |
| 4 | C5-C6-C7-C8 -90°; C6-C7-C8-O9 11°; C7-C8-O10-C11 172°; C8-O10-C11-O12 130°; O10-C11-C13-O14 -5°; hydrogen bond O14-H···O9 2.17 Å | 5.08 |
| 5 | C5-C6-C7-C8 -116°; C6-C7-C8-O9 -10°; C7-C8-O10-C11 172°; C8-O10-C11-O12 171°; O10-C11-C13-O14 -169°; hydrogen bond O14-H···O12 2.08 Å | 5.56 |